Enthalpies of isomers, calculated (gas phase, 298.15 K)

C12H10N2O2 (±3 kJ/mol):

| isomer | enthalpy above the lowest of these (kJ/mol) |
| --- | --- |
| O=C[C@H]1C[C@@H]1Oc1cccc2ncncc12 | 175 |
| O=[N+]([O-])c1ccnc(Cc2ccccc2)c1 | 301 |
| O=C1N[C@H](c2ccco2)[C@@H]1c1ccncc1 | 143 |
| CC(=O)O[C@H](C#N)Cc1ccc(C#N)cc1 | 58 |
| O=C(O)c1cccc(Cc2cnccn2)c1 | 0 |

C14H17N3OS2 (±1.3 kJ/mol):

| isomer | enthalpy above the lowest of these (kJ/mol) |
| --- | --- |
| N[C@H]1SCOCC[C@@H]1CSc1ncc2ccccc2n1 | 9 |
| N[C@H]1SCOCC[C@H]1CSc1ncc2ccccc2n1 | 0 |

C6H5ClN2O (±0.8 kJ/mol):

| isomer | enthalpy above the lowest of these (kJ/mol) |
| --- | --- |
| O/N=C\c1cncc(Cl)c1 | 8 |
| O/N=C/c1cncc(Cl)c1 | 0 |

C3H4ClNO4 (±1.7 kJ/mol):

| isomer | enthalpy above the lowest of these (kJ/mol) |
| --- | --- |
| O=C(O)C(NCl)C(=O)O | 15 |
| O=C(O)CN(Cl)C(=O)O | 0 |
| O=C(CCl)OC[N+](=O)[O-] | 263 |
| O=C(C[N+](=O)[O-])OCCl | 268 |
| O=C(C[N+](=O)[O-])[C@H](O)Cl | 292 |
| CC(=O)ON(Cl)C(=O)O | 182 |

C9H12O2 (±2 kJ/mol):

| isomer | enthalpy above the lowest of these (kJ/mol) |
| --- | --- |
| OCCc1ccc(CO)cc1 | 0 |
| C=CC/C(=C\C(=O)O)C1CC1 | 105 |
| CCOc1cccc(OC)c1 | 45 |
| CC#C[C@H]1CC[C@H](CO)C1=O | 136 |

C15H20BrNO3S (±1.3 kJ/mol):

| isomer | enthalpy above the lowest of these (kJ/mol) |
| --- | --- |
| O=C(Cc1occc1Br)[C@H]1CC[C@H]2[C@@H](CCO)NS[C@H]2C1 | 11 |
| O=C(Cc1occc1Br)[C@H]1CC[C@H]2[C@@H](CCO)NS[C@@H]2C1 | 29 |
| O=C(Cc1occc1Br)[C@H]1CC[C@H]2[C@@H](C1)SN[C@H]2CCO | 6 |
| O=C(Cc1occc1Br)[C@H]1CC[C@@H]2[C@H](CCO)NS[C@H]2C1 | 0 |

C8H7F3O2S (±1 kJ/mol):

| isomer | enthalpy above the lowest of these (kJ/mol) |
| --- | --- |
| FC(F)(F)O/C=C\OCc1cccs1 | 1 |
| FC(F)(F)O/C=C/OCc1cccs1 | 0 |

C2H6FOP (±1 kJ/mol):

| isomer | enthalpy above the lowest of these (kJ/mol) |
| --- | --- |
| O[P@H]CCF | 0 |
| COC[P@H]F | 43 |